## Computed geometry (gas phase, Å, at the energy minimum)

16
C6H7NS2
C 0.348 -0.065 2.117
H 2.416 1.315 -2.339
H -2.114 -1.666 0.672
C -1.190 -1.131 0.446
S 1.767 2.436 -2.001
C -0.850 -0.175 1.549
C -0.136 -2.111 0.196
H 1.172 -0.706 1.831
N 0.734 -2.843 -0.018
C 0.279 1.670 -1.512
H -0.473 2.376 -1.184
S -1.581 -0.237 -1.114
H 0.751 -0.372 -1.838
H 0.526 0.670 2.887
C 0.014 0.359 -1.526
H -1.664 0.479 1.834

Structure: C=C[C@H](C#N)S/C=C/S

16
C6H7NS2
H -0.957 -1.731 -2.145
H 0.569 2.080 -1.418
H 0.800 -1.533 -1.598
S 0.108 1.603 0.833
C -0.660 -0.656 2.168
C 0.576 1.130 -0.882
H -0.416 -1.572 2.691
C -0.422 0.181 -1.472
C 0.338 0.061 1.631
C 1.939 0.603 -0.890
N 3.002 0.147 -0.871
H -1.406 0.605 -1.621
H -2.284 0.801 1.443
H 1.357 -0.294 1.720
C -0.178 -1.097 -1.751
S -2.367 -0.327 2.164

Structure: C=C[C@H](C#N)S/C=C\S